Geometry (calculated, isolated molecules, Å, at the energy minimum)

27
C13H13N
C -0.66 -0.42 -1.55
H 1.32 2.26 -0.41
H 2.01 -1.12 -1.83
C 1.38 0.11 -0.14
C 1.68 1.55 0.33
H 1.75 -1.92 0.53
C -2.40 -0.12 0.56
C -0.44 0.69 3.26
H 1.21 1.77 1.28
C -0.65 0.41 2.11
C -4.31 -0.64 -0.88
H 3.20 0.05 -1.27
C 1.93 -0.90 0.88
H -3.08 -0.00 1.40
H 2.75 1.68 0.44
C -2.02 -0.60 -1.76
H 1.83 0.61 -2.22
C 2.14 -0.10 -1.45
H -0.00 -0.54 -2.40
H -0.23 0.93 4.27
N -5.45 -0.80 -1.04
H 3.01 -0.76 0.98
C -2.90 -0.45 -0.69
C -0.12 -0.08 -0.31
H -2.39 -0.86 -2.74
H 1.47 -0.79 1.86
C -1.03 0.07 0.77
SMILES: C#Cc1cc(C#N)ccc1C(C)(C)C

29
C12H14N2O
N -0.50 3.05 0.25
C -1.19 -2.36 2.67
C -1.63 3.39 1.09
C -0.81 -1.54 1.87
C -0.67 0.75 1.02
H -1.44 3.07 2.12
H -2.57 2.93 0.75
C -0.36 3.88 -0.93
H 1.54 -4.85 0.12
C 1.53 -4.59 -0.94
H 2.42 -4.98 -1.43
C 1.47 -3.10 -1.17
C -0.21 1.69 0.10
H 0.40 -2.97 0.55
H 0.65 -5.05 -1.40
N 0.78 -2.42 -0.21
C 0.58 1.22 -0.96
H -1.29 1.03 1.85
O 1.98 -2.58 -2.15
C -0.33 -0.60 0.90
H 0.94 1.90 -1.72
C 0.92 -0.12 -1.09
H -0.98 3.55 -1.77
C 0.48 -1.05 -0.16
H -1.74 4.47 1.10
H 1.53 -0.45 -1.92
H 0.68 3.90 -1.26
H -0.63 4.90 -0.67
H -1.54 -3.07 3.38
SMILES: C#Cc1cc(N(C)C)ccc1NC(C)=O

22
C11H10S
C 0.72 0.20 2.65
H -1.60 0.68 -3.51
H 0.85 -0.09 4.73
C 0.30 0.71 0.25
H 1.23 1.15 2.71
C 0.71 2.06 0.45
H -0.80 -2.93 -0.42
S -1.04 -1.57 -2.85
H -1.28 -0.41 -4.86
C -0.11 0.32 -1.03
C 0.50 -0.48 3.78
C -0.51 -0.98 -1.29
H 0.08 0.26 -3.95
C -0.10 -1.53 1.03
H -0.04 -1.42 3.80
C -0.95 -0.10 -3.88
C -0.50 -1.91 -0.23
H -0.09 1.07 -1.81
H 1.36 4.22 0.71
H -0.08 -2.27 1.82
C 0.30 -0.21 1.31
C 1.06 3.21 0.59
SMILES: C#Cc1cc(SC)ccc1C=C

18
C9H7BrO
C 0.96 1.09 1.26
H 1.16 -2.75 0.19
Br 2.42 1.47 2.38
C -1.18 1.71 0.34
C 0.95 -0.10 0.51
C -3.24 -0.01 -1.98
H -0.06 2.89 1.76
O 2.02 -0.92 0.66
H 2.94 -2.63 0.17
C -0.13 -0.37 -0.31
C -2.30 0.24 -1.26
C -0.09 1.98 1.17
H -2.00 2.41 0.28
H -4.06 -0.23 -2.61
H -0.17 -1.27 -0.90
H 1.98 -1.93 -1.16
C 2.01 -2.12 -0.09
C -1.20 0.54 -0.40
SMILES: C#Cc1ccc(Br)c(OC)c1

19
C11H5F3
C -0.45 1.63 -0.36
C 1.69 -1.49 -0.67
C -1.40 1.22 0.56
C 0.61 -0.53 -0.24
H -3.86 -1.19 3.57
H 3.02 1.99 -3.26
C -1.35 -0.07 1.09
C 0.56 0.76 -0.78
F 2.91 -1.02 -0.38
C -3.14 -0.87 2.86
F 1.65 -1.73 -1.98
H -0.30 -1.94 1.09
C 2.31 1.64 -2.54
H -2.18 1.89 0.88
C 1.52 1.22 -1.74
C -2.33 -0.50 2.05
C -0.34 -0.94 0.68
H -0.49 2.62 -0.78
F 1.57 -2.67 -0.05
SMILES: C#Cc1ccc(C#C)c(C(F)(F)F)c1

25
C11H13N
C 1.33 1.87 -2.66
C -1.84 -3.21 0.85
C 0.43 -0.47 -2.45
C -0.52 -1.28 -0.37
H -1.16 2.14 1.38
H 0.68 -0.65 -3.49
H 2.09 1.49 -3.34
H 0.43 1.96 2.14
H -1.03 1.56 3.04
H -0.41 -2.43 -2.17
H 0.14 -1.73 2.21
C -1.23 -2.32 0.31
C 0.14 -0.70 2.55
C -0.17 -1.47 -1.71
C -0.57 1.53 2.05
H -2.38 -3.99 1.32
H 1.79 2.61 -2.01
H -0.37 -0.65 3.51
N -0.56 0.16 1.60
C 0.70 0.76 -1.86
H 0.57 2.38 -3.27
H 0.62 1.90 -0.06
C 0.38 0.95 -0.52
H 1.18 -0.37 2.69
C -0.22 -0.05 0.25
SMILES: C#Cc1ccc(C)cc1N(C)C